Interaction energies, computed (gas phase, molecules kept rigid in the shapes that they have in contact, zero with the same shapes far apart, ±0.1 kcal/mol):

COCN and CN (methylamine), N···N

distance (Å),energy (kcal/mol)
2.62,-2.7
2.82,-5.9
3.02,-6.6
3.22,-6.2
3.42,-5.4
3.72,-4.1
4.02,-3.0
4.52,-1.7
5.02,-1.0
6.02,-0.4
7.02,-0.2
9.02,-0.1

NC1CCCC1 and CN(C)C (trimethylamine), C···N

distance (Å),energy (kcal/mol)
3.25,-1.6
3.45,-3.2
3.65,-3.6
3.85,-3.4
4.05,-2.9
4.35,-2.2
4.65,-1.6
5.15,-0.9
5.65,-0.5
6.65,-0.2
7.65,-0.1
9.65,0.0